Computed enthalpies of homolysis (gas phase, 298.15 K, ±1.9 kJ/mol):

CC(C)(C)CCCF:

bond  radicals formed                           enthalpy of homolysis (kJ/mol)
C-C   tert-butyl radical (C[C](C)C) + [CH2]CCF  360
C-C   methyl radical ([CH3]) + C[C](C)CCCF      364
C-C   [CH2]C(C)(C)C + [CH2]CF                   376
C-C   [CH2]CC(C)(C)C + [CH2]F                   382
C-H   CC(C)(C)C[CH]CF + hydrogen atom ([H])     415
C-H   CC(C)(C)[CH]CCF + hydrogen atom ([H])     416
C-H   CC(C)(C)CC[CH]F + hydrogen atom ([H])     417
C-H   [CH2]C(C)(C)CCCF + hydrogen atom ([H])    427
C-F   [CH2]CCC(C)(C)C + fluorine atom ([F])     474

O=C(O)CCCCO:

bond  radicals formed                           enthalpy of homolysis (kJ/mol)
C-C   [CH2]C(=O)O + [CH2]CCO                    369
C-C   [CH2]CCC(=O)O + [CH2]O                    370
C-C   [CH2]CC(=O)O + [CH2]CO                    383
C-H   O=C(O)CCC[CH]O + hydrogen atom ([H])      395
C-C   O=[C]O + [CH2]CCCO                        399
C-H   O=C(O)[CH]CCCO + hydrogen atom ([H])      400
C-O   [CH2]CCCC(=O)O + hydroxyl radical ([OH])  402
C-H   O=C(O)C[CH]CCO + hydrogen atom ([H])      413
C-H   O=C(O)CC[CH]CO + hydrogen atom ([H])      419
O-H   [O]CCCCC(=O)O + hydrogen atom ([H])       445
C-O   O=[C]CCCCO + hydroxyl radical ([OH])      463
O-H   [O]C(=O)CCCCO + hydrogen atom ([H])       463